Computed isomers (isolated molecules, 298.15 K, ±0.2 kcal/mol)

C7H11FO

isomer                enthalpy above the lowest of these (kcal/mol)
F/C=C/OCC1CCC1        9.2
C=C[C@@H](CC)O/C=C\F  2.1
C=CCCO/C=C/CF         0.0
C=C[C@@H](CF)O/C=C/C  0.0

C12H11NO

isomer                     enthalpy above the lowest of these (kcal/mol)
CC(=O)/C=C\Cc1ccc(C#N)cc1  1.1
CC(=O)/C=C/Cc1ccc(C#N)cc1  0.0

C9H15NO4S

isomer                                    enthalpy above the lowest of these (kcal/mol)
CS[C@@H](CC(C)=O)[C@]1(CC=O)O[C@]1(N)O    5.0
CS[C@@H](CC(C)=O)[C@]1(CC=O)O[C@@]1(N)O   4.8
CS[C@@H](CC(C)=O)[C@@]1(CC=O)O[C@]1(N)O   2.0
CS[C@@H](CC(C)=O)[C@@]1(CC=O)O[C@@]1(N)O  0.0